# Interaction energies (calculated, gas phase, molecules kept rigid in the shapes that they have in contact, zero with the same shapes far apart, machine-learned potential, ±0.4 kJ/mol)

## CC(C)CO and C=C, H···C

distance (Å): interaction energy (kJ/mol)
2.12: -6.5
2.32: -12.4
2.52: -13.7
2.72: -13.0
2.92: -11.4
3.22: -8.7
3.52: -6.5
4.02: -3.9
4.52: -2.4
5.52: -1.0
6.52: -0.5
8.52: -0.2

## OC(=S)CCl and CNC, H···N

1.17: -16.9
1.37: -69.5
1.57: -80.3
1.77: -74.8
1.97: -63.9
2.27: -46.9
2.57: -33.2
3.07: -18.4
3.57: -10.5
4.57: -4.1
5.57: -1.9
7.57: -0.6

## ClCCCCBr and CNC(C)=O, Cl···C

3.08: -21.2
3.28: -28.0
3.48: -29.6
3.68: -28.6
3.88: -26.4
4.18: -22.2
4.48: -18.2
4.98: -12.5
5.48: -8.5
6.48: -3.9
7.48: -1.9
9.48: -0.5

## C=C=CCF and Br, C···Br

3.45: -12.1
3.65: -16.8
3.85: -18.0
4.05: -17.3
4.25: -15.7
4.55: -12.8
4.85: -10.0
5.35: -6.6
5.85: -4.3
6.85: -2.0
7.85: -1.0
9.85: -0.4

## NC(N)=[NH2+] and CC=O, H···O

1.54: -66.4
1.74: -85.3
1.94: -89.7
2.14: -87.1
2.34: -81.3
2.64: -71.0
2.94: -60.8
3.44: -46.7
3.94: -36.4
4.94: -23.8
5.94: -16.6
7.94: -9.3

## OC(O)CCF and Br, O···Br

2.82: -11.3
3.02: -25.9
3.22: -29.1
3.42: -27.3
3.62: -23.5
3.92: -17.3
4.22: -12.1
4.72: -6.3
5.22: -3.3
6.22: -0.9
7.22: -0.3
9.22: -0.1